Distorted molecules: calculated positions (Å) and forces (eV/Å, ±0.009); atoms in the order of the SMILES, hydrogens last

## N#CCBc1ccc(F)cc1

Energy above the relaxed shape: 0.611 eV

atom x y z Fx Fy Fz
N1 3.181 1.318 1.172 8.357 -5.001 2.567
C2 2.294 1.885 0.902 -7.969 4.246 -2.484
C3 1.060 2.499 0.516 -1.443 1.568 0.675
B4 -0.253 1.723 0.063 1.872 -2.086 0.513
C5 -0.381 0.169 -0.078 -0.532 0.807 -0.428
C6 0.636 -0.758 0.127 0.551 -1.416 0.298
C7 0.436 -2.145 -0.030 0.131 0.943 -0.132
C8 -0.824 -2.536 -0.461 0.414 -1.183 0.406
F9 -1.058 -3.842 -0.602 0.134 -0.562 -0.104
C10 -1.877 -1.710 -0.706 1.544 2.741 0.427
C11 -1.611 -0.337 -0.529 -1.046 -0.103 -0.095
H12 1.241 3.195 -0.299 0.180 0.208 -0.202
H13 0.731 3.194 1.351 0.321 -0.678 -0.763
H14 -1.155 2.359 -0.203 -1.156 0.962 -0.300
H15 1.614 -0.448 0.442 0.221 0.184 0.102
H16 1.229 -2.884 0.144 -0.522 0.461 -0.102
H17 -2.800 -2.032 -1.049 -1.411 -0.748 -0.470
H18 -2.421 0.377 -0.730 0.354 -0.342 0.094

## O=C(O)CN(CO)C(=O)O

Energy above the relaxed shape: 0.234 eV

atom x y z Fx Fy Fz
O1 -0.927 -0.270 1.781 1.187 -0.431 0.083
C2 0.256 -0.557 1.668 -2.105 1.100 -1.195
O3 0.972 -1.103 2.615 1.784 -0.239 -0.793
C4 1.069 -0.267 0.423 -0.255 0.910 -0.370
N5 0.241 0.108 -0.745 1.274 -0.579 1.610
C6 -0.024 1.494 -0.946 -0.534 0.015 -0.105
O7 -0.478 2.106 0.216 -0.194 0.527 0.323
C8 -0.484 -0.906 -1.240 -1.161 0.153 -1.311
O9 -0.382 -2.062 -0.941 0.303 -0.760 0.495
O10 -1.374 -0.508 -2.205 1.416 2.166 1.074
H11 0.415 -1.221 3.350 -1.181 -0.295 1.656
H12 1.655 -1.129 0.190 0.343 -0.521 -0.177
H13 1.754 0.559 0.683 -0.340 -0.247 -0.294
H14 -0.679 1.585 -1.800 -0.409 0.003 -0.024
H15 0.876 2.001 -1.194 0.922 0.398 -0.132
H16 -1.174 1.583 0.626 0.001 -0.164 -0.131
H17 -1.775 -1.286 -2.494 -1.054 -2.040 -0.710